Enthalpies of homolysis (computed, isolated molecules, 298.15 K, from a machine-learned potential, ±2 kJ/mol)

N#Cc1cccnc1O:

| bond | radicals formed | enthalpy of homolysis (kJ/mol) |
| --- | --- | --- |
| C-C | [C]#N + Oc1[c]cccn1 | 559 |
| C-O | N#Cc1[c]nccc1 + [OH] (hydroxyl radical) | 484 |
| C-H | N#Cc1[c]ccnc1O + [H] (hydrogen atom) | 479 |
| C-H | N#Cc1c[c]cnc1O + [H] (hydrogen atom) | 483 |
| C-H | N#Cc1cc[c]nc1O + [H] (hydrogen atom) | 456 |
| O-H | N#Cc1cccnc1[O] + [H] (hydrogen atom) | 412 |

NC(=O)c1cccnc1 (3-carbamoylpyridine):

| bond | radicals formed | enthalpy of homolysis (kJ/mol) |
| --- | --- | --- |
| C-N | [NH2] (amino radical) + O=[C]c1cccnc1 | 413 |
| C-C | N[C]=O + [c]1cccnc1 | 421 |
| N-H | [NH]C(=O)c1cccnc1 + [H] (hydrogen atom) | 465 |
| C-H | NC(=O)c1[c]ccnc1 + [H] (hydrogen atom) | 464 |
| C-H | NC(=O)c1c[c]cnc1 + [H] (hydrogen atom) | 475 |
| C-H | NC(=O)c1cc[c]nc1 + [H] (hydrogen atom) | 451 |
| C-H | NC(=O)c1[c]nccc1 + [H] (hydrogen atom) | 438 |

NCc1cccnc1 (3-aminomethylpyridine):

| bond | radicals formed | enthalpy of homolysis (kJ/mol) |
| --- | --- | --- |
| C-N | [NH2] (amino radical) + [CH2]c1cccnc1 | 308 |
| C-C | [CH2]N + [c]1cccnc1 | 401 |
| N-H | [NH]Cc1cccnc1 + [H] (hydrogen atom) | 419 |
| C-H | N[CH]c1cccnc1 + [H] (hydrogen atom) | 335 |
| C-H | NCc1[c]ccnc1 + [H] (hydrogen atom) | 469 |
| C-H | NCc1c[c]cnc1 + [H] (hydrogen atom) | 472 |
| C-H | NCc1cc[c]nc1 + [H] (hydrogen atom) | 449 |
| C-H | NCc1[c]nccc1 + [H] (hydrogen atom) | 447 |

Nc1cccnc1C=O:

| bond | radicals formed | enthalpy of homolysis (kJ/mol) |
| --- | --- | --- |
| C-N | [NH2] (amino radical) + O=Cc1[c]cccn1 | 464 |
| C-C | Nc1[c]nccc1 + [CH]=O (formyl radical) | 409 |
| N-H | [NH]c1cccnc1C=O + [H] (hydrogen atom) | 404 |
| C-H | Nc1[c]ccnc1C=O + [H] (hydrogen atom) | 473 |
| C-H | Nc1c[c]cnc1C=O + [H] (hydrogen atom) | 472 |
| C-H | Nc1cc[c]nc1C=O + [H] (hydrogen atom) | 454 |
| C-H | Nc1cccnc1[C]=O + [H] (hydrogen atom) | 395 |